Conformers (computed, gas phase, atoms numbered as in the SMILES, hydrogens last, ±0.004 eV):

**COC/C=C/C=C/C=C\C(C)=O**

conformer: shape | relative energy (eV)
1: C1-O2-C3-C4 -69°; O2-C3-C4-C5 125°; C4-C5-C6-C7 -179°; C6-C7-C8-C9 -179°; C8-C9-C10-C11 -179° | 0.000
2: C1-O2-C3-C4 179°; O2-C3-C4-C5 -2°; C4-C5-C6-C7 179°; C6-C7-C8-C9 180°; C8-C9-C10-C11 179° | 0.004
3: C1-O2-C3-C4 177°; O2-C3-C4-C5 129°; C4-C5-C6-C7 -179°; C6-C7-C8-C9 -180°; C8-C9-C10-C11 -178° | 0.013
4: C1-O2-C3-C4 -76°; O2-C3-C4-C5 -118°; C4-C5-C6-C7 180°; C6-C7-C8-C9 -180°; C8-C9-C10-C11 180° | 0.068
5: C1-O2-C3-C4 -175°; O2-C3-C4-C5 -123°; C4-C5-C6-C7 -179°; C6-C7-C8-C9 -179°; C8-C9-C10-C11 1° | 0.106

**COC/C=C/C=C\C=C/C(C)=O**

1: C1-O2-C3-C4 -179°; O2-C3-C4-C5 1°; C4-C5-C6-C7 -180°; C6-C7-C8-C9 178°; C8-C9-C10-C11 179° | 0.000
2: C1-O2-C3-C4 -70°; O2-C3-C4-C5 122°; C4-C5-C6-C7 180°; C6-C7-C8-C9 -179°; C8-C9-C10-C11 -180° | 0.017
3: C1-O2-C3-C4 177°; O2-C3-C4-C5 124°; C4-C5-C6-C7 180°; C6-C7-C8-C9 -177°; C8-C9-C10-C11 179° | 0.031
4: C1-O2-C3-C4 -180°; O2-C3-C4-C5 0°; C4-C5-C6-C7 -179°; C6-C7-C8-C9 179°; C8-C9-C10-C11 1° | 0.078
5: C1-O2-C3-C4 -75°; O2-C3-C4-C5 -116°; C4-C5-C6-C7 180°; C6-C7-C8-C9 180°; C8-C9-C10-C11 178° | 0.080